Calculated bonds broken and formed (gas phase, 298.15 K, bond dissociation enthalpies in kJ/mol, ±2 kJ/mol)

FCC1CCC1F + chlorine, ClCl → hydrogen chloride, Cl + FCC1C(F)CC1Cl: ΔH -127.5 kJ/mol
  broken: H-C in FCC1CCC1F 425.7, Cl-Cl in chlorine, ClCl 242.0
  formed: H-Cl in hydrogen chloride, Cl 431.1, C-Cl in FCC1C(F)CC1Cl 364.1